## Computed geometry of C#C[C@H](C=C)C[C@H](C=C)Cc1ccccc1, C16H18 (isolated molecules, Å, at the energy minimum)

Rotational constants (GHz): 0.706, 0.319, 0.284

34
C#C[C@H](C=C)C[C@H](C=C)Cc1ccccc1 C16H18
H -2.207 1.712 -0.856
H 0.411 3.191 -0.160
H 1.729 -3.299 2.787
C -2.916 0.919 -3.223
H 2.181 1.266 -0.247
H 3.193 -3.201 -1.235
H -3.213 0.515 -4.180
H -3.596 -1.252 1.804
C -1.931 0.658 -0.939
C 1.700 -1.386 1.821
H 0.044 1.065 -1.666
H 2.039 1.304 1.504
H -3.063 1.979 -3.061
C 2.773 -2.697 -0.376
C -2.594 -0.074 0.146
H 2.685 -4.474 0.827
H -1.017 4.224 1.515
H -2.259 -0.917 -2.449
H -0.128 -0.517 -0.910
C 1.981 -0.657 0.664
H 2.746 -0.777 -1.334
C 2.488 -3.412 0.781
H 1.285 -0.877 2.681
H -0.352 0.608 1.321
C -2.394 0.145 -2.276
C -0.403 0.536 -0.819
C 1.665 0.812 0.603
C -3.121 -0.702 1.030
C 2.521 -1.329 -0.431
C -0.091 2.574 0.582
C 0.157 1.100 0.487
H -1.391 2.562 2.237
C 1.951 -2.751 1.881
C -0.872 3.153 1.493